Conformers of C=C(/C=C\c1ccc(C)cc1)c1ccc(N)cc1, computed (isolated molecules, atoms numbered as in the SMILES, hydrogens last, ±0.4 kJ/mol)

conformer,shape,relative energy (kJ/mol)
1,C1-C2-C3-C4 158°; C3-C4-C5-C6 -43°; C1-C2-C12-C13 -44°; C14-C15-N16-H32 157°,0.00
2,C1-C2-C3-C4 157°; C3-C4-C5-C6 138°; C1-C2-C12-C13 137°; C14-C15-N16-H32 -155°,0.24
3,C1-C2-C3-C4 -58°; C3-C4-C5-C6 -36°; C1-C2-C12-C13 152°; C14-C15-N16-H32 -156°,5.25
4,C1-C2-C3-C4 -59°; C3-C4-C5-C6 150°; C1-C2-C12-C13 -26°; C14-C15-N16-H32 -155°,5.45
5,C1-C2-C3-C4 -52°; C3-C4-C5-C6 -39°; C1-C2-C12-C13 153°; C14-C15-N16-H32 -156°,5.65